## Tautomeric equilibria, computed (gas phase, 298.15 K, from a machine-learned potential, ±0.02 eV)

tautomer A: tautomer B, ΔH (A to B) (eV), ΔG (A to B) (eV), B at equilibrium (%)
CC(=O)C1CC(C(C)C)CO1: CC(O)=C1CC(C(C)C)CO1, 0.340, 0.367, <1
CC(=O)C1CC(C(C)C)CO1: C=C(O)C1CC(C(C)C)CO1, 0.458, 0.493, <1
CC(=O)n1nnnc1NN: CC(=O)n1[nH]nnc1=NN, 1.101, 1.113, <1
CC(=O)n1nnnc1NN: C=C(O)n1nn[nH]c1=NN, 1.136, 1.168, <1
CC(=O)n1nnnc1NN: C=C(O)n1[nH]nnc1=NN, 1.966, 2.010, <1
CC(=O)n1nnnc1NN: C=C(O)N1NNN=C1N=N, 3.099, 3.140, <1